## Geometry (calculated, gas phase, Å, at the energy minimum)

25
C9H13O2P
C -0.16 -0.06 -0.69
C 3.55 -1.09 1.17
C -2.88 2.51 -0.91
C 1.63 -3.05 1.77
H -0.12 -0.56 1.91
O -1.98 1.17 -2.45
H 3.87 -0.05 1.23
C 0.85 -0.38 1.42
H 4.38 -1.71 1.48
H 2.38 -3.76 2.12
H 1.53 -3.12 0.69
H -3.08 1.74 -4.10
P 2.13 -1.36 2.30
H 0.68 -3.31 2.24
C -2.94 1.92 -3.05
H -3.07 2.99 0.04
H -4.31 3.46 -2.37
H -0.15 -0.39 -1.72
C -3.52 2.76 -2.16
O 0.77 -0.72 0.04
C -1.95 1.54 -1.14
H 3.29 -1.32 0.13
H -1.01 1.22 0.77
H 1.09 0.68 1.53
C -1.00 0.89 -0.26
SMILES: CP(C)CO/C=C/c1ccco1

25
C9H13O2P
H -0.02 2.52 -1.72
P -0.47 -0.15 2.95
C 0.31 1.61 -1.25
H -1.87 1.74 2.32
H 0.37 -2.36 2.39
C 1.00 0.63 2.15
H 0.46 2.55 0.64
C 0.42 0.44 -2.09
C 0.70 -1.51 -3.15
O -0.01 0.59 -3.38
H -0.41 -1.62 0.98
H -1.39 -2.29 2.30
O 1.03 0.55 0.72
C -1.83 0.69 2.04
H 1.89 0.10 2.50
C 0.17 -0.60 -4.00
H 1.27 -1.23 -0.98
H -0.12 -0.64 -5.03
H 0.94 -2.54 -3.38
C 0.87 -0.84 -1.90
H -1.71 0.61 0.96
H -2.77 0.23 2.33
H 1.07 1.67 2.48
C 0.58 1.64 0.06
C -0.47 -1.76 2.06
SMILES: CP(C)CO/C=C\c1ccco1